Proton affinities of CC(C)c1oc(F)cc1C(N)=O, computed (isolated molecules, 298.15 K, machine-learned potential, ±2 kJ/mol)

{"ion_formed": "CC(C)c1oc(F)cc1C(N)=[OH+]", "atom": "O", "proton_affinity_kj_per_mol": 885.6}